**Computed geometry and vibrations (isolated molecules, Å, at the energy minimum)**

NCC(=C=O)c1ccc(Cl)cc1, C9H8ClNO

20
C9H8ClNO
H -0.011 0.904 -1.649
C -0.404 -1.508 0.698
H 1.773 1.801 -0.383
H -0.549 -1.648 1.762
H 0.160 -1.076 -3.092
C -0.298 -0.214 0.173
C -0.090 -0.078 -1.203
H 1.996 2.345 1.127
H -0.506 2.601 -0.358
Cl 0.003 -3.851 -2.505
H -0.405 -3.619 0.296
H -0.243 3.099 1.291
N 1.465 2.501 0.280
C -0.321 -2.625 -0.118
O -1.254 0.813 3.352
C 0.043 2.353 0.551
C -0.851 0.875 2.263
C 0.002 -1.192 -2.030
C -0.115 -2.459 -1.483
C -0.396 0.977 1.028

Frequencies (harmonic, cm-1): 38, 66, 100, 108, 164, 203, 253, 298, 326, 353, 411, 416, 459, 506, 554, 579, 642, 679, 722, 758, 836, 840, 861, 897, 960, 978, 1025, 1036, 1107, 1125, 1131, 1169, 1207, 1254, 1294, 1335, 1359, 1382, 1416, 1450, 1497, 1536, 1612, 1645, 1672, 2164, 3055, 3105, 3171, 3190, 3212, 3213, 3504, 3586
Zero-point energy: 95.0 kcal/mol
Entropy at 298.15 K (vibrations below 60 cm^-1 counted as 60): 442.7 J/(mol K)
Rotational constants (GHz): 1.727, 0.403, 0.338

C[Si](C)(C)COCOCC(F)(F)F, C7H15F3O2Si

28
C7H15F3O2Si
H 1.137 1.522 -2.565
H 2.433 0.546 -1.784
F 1.915 4.451 0.597
H -2.242 0.148 0.057
C -1.256 -2.696 -1.224
H -1.652 0.011 1.716
H 0.201 -2.352 2.511
O 0.475 0.125 -1.309
H -1.474 -2.015 -2.047
H 0.355 3.450 -1.261
C -1.989 -0.559 0.849
O 1.693 1.995 -0.639
H -1.011 -3.509 1.967
C -0.164 -2.901 1.643
F -0.197 4.457 1.032
Si -0.671 -1.744 0.268
H -0.320 2.201 -0.183
H -0.494 -3.399 -1.564
H -2.902 -1.085 1.130
H -2.161 -3.264 -1.004
C 1.469 1.038 -1.644
C 0.856 3.666 0.787
H 1.679 -1.376 -0.531
F 1.081 2.942 1.884
C 0.566 2.797 -0.409
H 0.625 -3.581 1.318
H 1.199 -0.133 0.625
C 0.846 -0.733 -0.220

Frequencies (harmonic, cm-1): 5, 20, 28, 55, 93, 105, 142, 157, 164, 165, 183, 189, 200, 220, 234, 265, 301, 361, 390, 398, 541, 560, 588, 626, 679, 682, 694, 702, 718, 723, 786, 825, 867, 872, 883, 887, 960, 995, 1012, 1115, 1158, 1194, 1201, 1212, 1242, 1287, 1289, 1296, 1303, 1314, 1320, 1347, 1432, 1458, 1461, 1462, 1466, 1468, 1471, 1479, 1488, 1512, 1517, 2986, 3027, 3028, 3029, 3031, 3033, 3042, 3094, 3097, 3109, 3110, 3112, 3113, 3113, 3119
Zero-point energy: 138.4 kcal/mol
Entropy at 298.15 K (vibrations below 60 cm^-1 counted as 60): 552.1 J/(mol K)
Rotational constants (GHz): 1.197, 0.301, 0.276